## Bonds broken and formed (calculated, gas phase, 298.15 K, bond dissociation enthalpies in kJ/mol, ±2 kJ/mol)

CC(C)(C)S(C)(=O)=O + hydrogen peroxide (OO) → CC(C)(CO)S(C)(=O)=O + water (O): ΔH -261.6 kJ/mol
  broken: C-H in CC(C)(C)S(C)(=O)=O 422.8, O-O in hydrogen peroxide (OO) 209.5
  formed: C-O in CC(C)(CO)S(C)(=O)=O 397.5, H-O in water (O) 496.4